Heats of reaction (calculated, isolated molecules, 298.15 K, from a machine-learned potential, ±3 kJ/mol)

reaction: heat of reaction (kJ/mol)
CN(CS)C(=O)CC1CC1 + ClCl (chlorine) = CN(C(=O)CC1CC1)C(S)Cl + Cl (hydrogen chloride): -111.9
CN(CS)C(=O)CC1CC1 + O (water) = CNCS + O=C(O)CC1CC1 (carboxymethylcyclopropane): 21.4
CN(CS)C(=O)CC1CC1 + ClCl (chlorine) = CN(CS)C(=O)CC1(Cl)CC1 + Cl (hydrogen chloride): -122.6
CN(CS)C(=O)CC1CC1 + [H][H] (hydrogen) = CC(C)CC(=O)N(C)CS: -161.5